Enthalpies of isomers of C3H9N3O, calculated (gas phase, 298.15 K, machine-learned potential, ±1.4 kJ/mol)

isomer	ΔH relative to the lowest isomer listed (kJ/mol)
NC[C@H](N)C(N)=O	0
CN[C@]1(NO)CN1	338